## Bond strengths of O=[N+]([O-])c1nccc(Cl)n1, computed (gas phase, 298.15 K, machine-learned potential, ±0.5 kcal/mol)

bond	radicals formed	bond dissociation enthalpy (kcal/mol)
C-N	O=[N+][O-] + Clc1ccn[c]n1	62.6
C-Cl	O=[N+]([O-])c1n[c]ccn1 + chlorine atom, [Cl]	92.2
C-H	O=[N+]([O-])c1n[c]cc(Cl)n1 + hydrogen atom, [H]	109.2
C-H	O=[N+]([O-])c1nc[c]c(Cl)n1 + hydrogen atom, [H]	117.0